**Reaction energies, computed (gas phase, 298.15 K, machine-learned potential, ±0.03 eV)**

reaction                                                                                ΔH (eV)
CC(C)C(C)CCS + methane (C) -> CCC(C)C + CCCS                                            0.116
CC(C)C(C)CCS + chlorine (ClCl) -> CC(CCS)C(C)(C)Cl + hydrogen chloride (Cl)             -1.430
C=CC(OC=N)C(F)F + chlorine (ClCl) -> C=CC(Cl)(OC=N)C(F)F + hydrogen chloride (Cl)       -1.103
C=CC(OC=N)C(F)F + 1,3-butadiene (C=CC=C) -> N=COC(C(F)F)C1CC=CCC1                       -1.742
FC(F)C1OC1Cl + chlorine (ClCl) -> FC(F)C1OC1(Cl)Cl + hydrogen chloride (Cl)             -1.113
FC(F)C1OC1Cl + water (O) -> OC(Cl)C(O)C(F)F                                             -1.198
COC(C)(C)CSC + chlorine (ClCl) -> CSCC(C)(C)OCCl + hydrogen chloride (Cl)               -1.375
COC(C)(C)CSC + methane (C) -> ethane (CC) + COC(C)CSC                                   0.219
O=[N+]([O-])N1C=CC=CC1 + water (O) -> O=[N+]([O-])N1CC=CCC1O                            -0.435
O=[N+]([O-])N1C=CC=CC1 + hydrogen bromide (Br) -> O=[N+]([O-])N1CC=CC(Br)C1             -0.476
CC(N)C(=O)NCF + methane (C) -> CC(C)N + O=CNCF                                          0.463
CC(N)C(=O)NCF + water (O) -> alanine (CC(N)C(=O)O) + NCF                                0.145
Cc1nnn[nH]1 + chlorine (ClCl) -> ClCc1nnn[nH]1 + hydrogen chloride (Cl)                 -1.054
CC(=O)CCC(C)CN + water (O) -> CC(CN)CCC(C)(O)O                                          -0.247
CC(=O)CCC(C)CN + methanol (CO) -> COC(C)(O)CCC(C)CN                                     -0.339
CSCC(C)C(C)(C)C + chlorine (ClCl) -> CSCC(C)(Cl)C(C)(C)C + hydrogen chloride (Cl)       -1.313
CSCC(C)C(C)(C)C + chlorine (ClCl) -> CC(CSCCl)C(C)(C)C + hydrogen chloride (Cl)         -1.229
C=C=C[Si](C)(C)C + chlorine (ClCl) -> C=C=C[Si](C)(C)CCl + hydrogen chloride (Cl)       -1.105
C=C=C[Si](C)(C)C + hydrogen ([H][H]) -> CC=C[Si](C)(C)C                                 -1.615
NCn1ccc(=O)cc1 + nitric acid (O[N+](=O)[O-]) -> NCn1ccc(=O)cc1[N+](=O)[O-] + water (O)  -0.977
NCn1ccc(=O)cc1 + chlorine (ClCl) -> NCn1ccc(=O)c(Cl)c1 + hydrogen chloride (Cl)         -1.184
C#Cc1nc(F)co1 + chlorine (ClCl) -> C#Cc1nc(F)c(Cl)o1 + hydrogen chloride (Cl)           -1.025
C#Cc1nc(F)co1 + methane (C) -> acetylene (C#C) + Cc1nc(F)co1                            0.032